Calculated bonds broken and formed (isolated molecules, 298.15 K, bond dissociation enthalpies in kcal/mol, ±0.6 kcal/mol)

Sc1cccc(C=CCc2ccccc2)c1 + water (O) -> OC(=CCc1ccccc1)c1cccc(S)c1 + hydrogen ([H][H]): ΔH 16.0 kcal/mol
  broken: C-H in Sc1cccc(C=CCc2ccccc2)c1 104.2, O-H in water (O) 118.6
  formed: C-O in OC(=CCc1ccccc1)c1cccc(S)c1 102.7, H-H in hydrogen ([H][H]) 104.1